**Computed vibrations (gas phase, harmonic)**

CCCC(=N)c1ccccc1, C10H13N:

Harmonic vibrations (cm^-1): 28, 62, 106, 134, 195, 223, 276, 373, 396, 411, 456, 488, 556, 626, 658, 704, 728, 768, 812, 860, 866, 912, 921, 948, 987, 996, 1012, 1018, 1050, 1078, 1099, 1109, 1130, 1173, 1192, 1208, 1242, 1292, 1323, 1350, 1361, 1374, 1415, 1424, 1482, 1492, 1498, 1509, 1512, 1534, 1623, 1650, 1669, 3035, 3038, 3046, 3080, 3088, 3112, 3121, 3181, 3190, 3200, 3208, 3216, 3453
Zero-point energy: 546 kJ/mol
Entropy at 298.15 K (vibrations below 60 cm^-1 counted as 60): 420.3 J/(mol K)
Rotational constants (GHz): 2.021, 0.718, 0.631

CS[C@H]1[C@H](C)C(C)(C)[C@H](C#N)[C@@H](C(F)(F)F)N1C(F)F, C12H17F5N2S:

Harmonic vibrations (cm^-1): 36, 39, 55, 73, 82, 96, 106, 114, 129, 153, 177, 193, 204, 215, 221, 237, 246, 270, 281, 289, 293, 321, 334, 342, 374, 410, 441, 463, 477, 519, 522, 541, 566, 588, 612, 653, 707, 737, 759, 772, 790, 863, 882, 935, 958, 962, 977, 983, 988, 1009, 1029, 1036, 1061, 1090, 1101, 1113, 1156, 1166, 1187, 1213, 1222, 1233, 1261, 1268, 1283, 1307, 1321, 1335, 1355, 1360, 1368, 1383, 1386, 1409, 1412, 1416, 1435, 1466, 1468, 1479, 1493, 1499, 1500, 1507, 1517, 1523, 1525, 2292, 3018, 3031, 3034, 3039, 3049, 3056, 3063, 3104, 3107, 3119, 3126, 3127, 3129, 3140, 3141, 3148, 3156
Zero-point energy: 758 kJ/mol
Entropy at 298.15 K (vibrations below 60 cm^-1 counted as 60): 623.6 J/(mol K)
Rotational constants (GHz): 0.367, 0.312, 0.266

CS[C@H]1[C@H](C)C(C)(C)[C@@H](C#N)[C@H](C(F)(F)F)N1C(F)F, C12H17F5N2S:

Harmonic vibrations (cm^-1): 39, 53, 59, 75, 91, 105, 116, 138, 149, 155, 162, 183, 209, 216, 239, 257, 261, 272, 294, 306, 320, 325, 336, 364, 388, 416, 440, 451, 484, 506, 539, 555, 560, 598, 606, 659, 702, 724, 742, 772, 816, 854, 896, 916, 958, 966, 978, 985, 996, 1001, 1013, 1025, 1055, 1079, 1115, 1118, 1134, 1162, 1184, 1207, 1216, 1228, 1248, 1260, 1282, 1292, 1315, 1326, 1348, 1354, 1368, 1380, 1390, 1405, 1414, 1426, 1435, 1447, 1472, 1481, 1490, 1496, 1498, 1510, 1516, 1520, 1531, 2292, 3036, 3039, 3042, 3049, 3055, 3058, 3075, 3109, 3113, 3118, 3124, 3129, 3135, 3142, 3151, 3153, 3189
Zero-point energy: 760 kJ/mol
Entropy at 298.15 K (vibrations below 60 cm^-1 counted as 60): 615.3 J/(mol K)
Rotational constants (GHz): 0.361, 0.323, 0.257

CS[C@H]1[C@H](C)C(C)(C)[C@@H](C#N)[C@@H](C(F)(F)F)N1C(F)F, C12H17F5N2S:

Harmonic vibrations (cm^-1): 39, 52, 73, 77, 90, 96, 121, 126, 139, 176, 187, 192, 214, 230, 237, 252, 270, 282, 289, 298, 310, 323, 336, 346, 378, 408, 443, 461, 468, 530, 534, 557, 565, 587, 606, 658, 710, 726, 758, 777, 791, 849, 886, 934, 960, 961, 974, 976, 986, 1010, 1016, 1030, 1069, 1109, 1118, 1130, 1162, 1164, 1183, 1188, 1221, 1244, 1258, 1266, 1282, 1304, 1316, 1337, 1354, 1361, 1375, 1383, 1391, 1402, 1414, 1420, 1437, 1438, 1452, 1476, 1492, 1492, 1496, 1502, 1511, 1519, 1522, 2293, 2986, 3031, 3038, 3048, 3049, 3051, 3082, 3102, 3108, 3121, 3127, 3131, 3139, 3140, 3143, 3154, 3168
Zero-point energy: 760 kJ/mol
Entropy at 298.15 K (vibrations below 60 cm^-1 counted as 60): 612.7 J/(mol K)
Rotational constants (GHz): 0.374, 0.314, 0.258

NCC/C=C\CO, C5H11NO:

Harmonic vibrations (cm^-1): 74, 128, 177, 208, 269, 297, 339, 445, 548, 586, 724, 757, 842, 883, 936, 969, 989, 1005, 1049, 1061, 1076, 1113, 1176, 1244, 1283, 1289, 1328, 1364, 1378, 1418, 1442, 1489, 1497, 1515, 1526, 1659, 1706, 3010, 3012, 3045, 3079, 3091, 3098, 3138, 3167, 3496, 3581, 3608
Zero-point energy: 425 kJ/mol
Entropy at 298.15 K (vibrations below 60 cm^-1 counted as 60): 363.8 J/(mol K)
Rotational constants (GHz): 3.453, 2.082, 1.458

C(#C[C@H]1OCc2cnoc2S1)[C@H]1CCCN1, C11H12N2O2S:

Harmonic vibrations (cm^-1): 16, 21, 28, 49, 72, 135, 158, 209, 251, 283, 314, 323, 340, 405, 435, 490, 516, 551, 559, 624, 636, 651, 659, 708, 784, 802, 839, 862, 893, 893, 915, 919, 946, 949, 966, 1008, 1029, 1046, 1089, 1098, 1117, 1143, 1184, 1204, 1219, 1232, 1235, 1260, 1270, 1280, 1289, 1322, 1338, 1343, 1356, 1358, 1381, 1441, 1469, 1486, 1496, 1505, 1506, 1522, 1647, 2309, 3030, 3035, 3052, 3064, 3074, 3106, 3114, 3116, 3122, 3132, 3243, 3485
Zero-point energy: 580 kJ/mol
Entropy at 298.15 K (vibrations below 60 cm^-1 counted as 60): 503.9 J/(mol K)
Rotational constants (GHz): 0.752, 0.297, 0.265